## Electron affinities of radicals, computed (isolated molecules, 298.15 K, ±0.6 kcal/mol)

radical	anion	electron affinity (kcal/mol)
[CH2]C(=O)OC(CBr)c1ccccc1	[CH2-]C(=O)OC(CBr)c1ccccc1	50.0
[CH2]C(=O)N=CCC(=O)O	[CH2-]C(=O)N=CCC(=O)O	65.4
CC(=O)N=CCC([O])=O	CC(=O)N=CCC(=O)[O-]	93.4
[CH2]C(=O)NC1CC(OC(C)=O)CCC1S	[CH2-]C(=O)NC1CC(OC(C)=O)CCC1S	45.5
[CH2]C(=O)OC1CCC(S)C(NC(C)=O)C1	[CH2-]C(=O)OC1CCC(S)C(NC(C)=O)C1	49.4
CC(=O)NC1CC(OC(C)=O)CCC1[S]	CC(=O)NC1CC(OC(C)=O)CCC1[S-]	65.3